Bond dissociation enthalpies of O=[N+]([O-])c1csc(C2CC2)n1, computed (isolated molecules, 298.15 K, machine-learned potential, ±0.5 kcal/mol)

| bond | radicals formed | bond dissociation enthalpy (kcal/mol) |
| --- | --- | --- |
| C-C | O=[N+]([O-])c1cs[c]n1 + [CH]1CC1 | 117.3 |
| C-H | O=[N+]([O-])c1[c]sc(C2CC2)n1 + [H] | 120.8 |
| C-H | O=[N+]([O-])c1csc([C]2CC2)n1 + [H] | 99.4 |
| C-H | O=[N+]([O-])c1csc(C2[CH]C2)n1 + [H] | 109.2 |
| C-N | O=[N+][O-] + [c]1csc(C2CC2)n1 | 71.7 |